**Calculated geometry (isolated molecules, Å, at the energy minimum)**

**Oc1cc2snnc2c(CCC[C@@H]2CC[C@H]3CCCC[C@H]3C2)n1, C18H25N3OS**

Rotational constants (GHz): 0.520, 0.090, 0.087

48
Oc1cc2snnc2c(CCC[C@@H]2CC[C@H]3CCCC[C@H]3C2)n1 C18H25N3OS
H -0.420 -0.837 1.085
H 1.154 -1.905 2.808
H -0.976 2.308 -0.112
H 0.745 2.665 6.324
C 1.601 -0.047 3.687
H 0.046 0.760 1.628
H -1.985 1.049 -4.717
C -1.648 -1.083 -4.924
N 3.780 1.085 3.371
C -1.453 0.244 -4.204
H 0.640 -1.513 -1.158
H -1.033 -3.145 -4.694
H -0.721 2.012 -2.585
H -1.859 -1.110 -1.052
C -1.554 1.543 -2.052
H -0.391 0.508 -4.242
H 2.872 -1.473 2.774
C 2.253 1.951 4.913
H 1.989 -1.325 0.524
C -1.901 0.207 -2.742
C 0.142 -0.625 -1.556
C 1.710 -0.535 1.224
C 2.540 0.960 3.962
C -1.403 -2.288 -2.752
C 1.860 -1.091 2.646
H -1.450 0.046 5.484
H -0.874 -3.077 -2.213
C -1.138 1.346 -0.601
H -1.302 -1.006 -5.956
H -2.988 0.071 -2.730
H -2.714 -1.331 -4.962
H 0.170 -1.969 -4.198
C -1.284 -0.977 -1.974
C 0.306 -0.032 0.920
N 0.443 -0.058 4.334
H -2.458 -2.579 -2.780
H -2.394 2.234 -2.127
C 1.034 1.937 5.584
H -1.944 0.854 -0.049
H 0.989 1.168 -0.706
H 0.719 -0.322 -2.432
C 0.184 0.899 5.238
H 2.429 0.275 1.082
C 0.142 0.505 -0.501
N 4.452 2.073 3.783
C -0.902 -2.188 -4.188
S 3.604 2.989 4.988
O -1.013 0.823 5.849

**C=C/C=N/OC(=O)Cc1ccc(F)cc1, C11H10FNO2**

Rotational constants (GHz): 0.723, 0.384, 0.276

25
C=C/C=N/OC(=O)Cc1ccc(F)cc1 C11H10FNO2
H 2.675 2.810 3.602
H -2.678 0.472 -3.303
O 1.577 -2.362 -2.120
C -0.090 -2.139 -0.409
C -1.676 -0.320 0.343
C 2.102 1.288 2.257
C 1.219 -1.849 -1.100
H 3.732 2.618 2.098
N 1.588 -0.365 0.663
C -2.387 0.237 -2.290
H -3.070 1.247 0.874
H 0.056 -2.241 0.662
H 1.246 0.959 2.831
C 2.878 2.293 2.677
C -1.096 -1.047 -0.693
C -2.945 0.935 -1.235
F -3.844 1.899 -1.497
H -0.431 -3.086 -0.821
C -2.610 0.677 0.081
H -1.009 -1.313 -2.821
H 3.207 0.879 0.393
H -1.390 -0.529 1.364
O 2.043 -0.896 -0.561
C -1.460 -0.758 -2.009
C 2.364 0.590 1.014

**C=C/C=N\OC(=O)Cc1ccc(F)cc1, C11H10FNO2**

Rotational constants (GHz): 0.876, 0.332, 0.273

25
C=C/C=N\OC(=O)Cc1ccc(F)cc1 C11H10FNO2
C 1.761 0.093 1.160
H -1.287 -2.861 -0.381
H 0.864 4.045 -1.174
C -1.389 -2.172 0.449
C 1.499 0.238 -1.352
H 1.269 2.742 0.911
H -3.607 -3.517 -0.110
C 1.276 0.960 -2.519
H -4.663 -2.781 1.215
C 1.275 2.245 -0.050
C -2.672 -2.085 1.126
H 2.572 0.547 1.724
N -0.312 -1.523 0.701
H 1.661 -0.829 -1.405
H 1.270 0.485 -3.489
C 0.560 0.153 2.070
F 0.831 3.025 -3.543
C 1.045 2.982 -1.206
C 1.052 2.320 -2.420
C -3.704 -2.835 0.723
C 1.506 0.870 -0.112
O 0.455 0.891 3.007
H -2.763 -1.402 1.956
H 2.013 -0.936 0.925
O -0.513 -0.654 1.795

**C[Si](C)(C)c1nnn(C(=O)O)c1C(=O)Nc1nnon1, C8H11N7O4Si**

Rotational constants (GHz): 0.408, 0.227, 0.153

31
C[Si](C)(C)c1nnn(C(=O)O)c1C(=O)Nc1nnon1 C8H11N7O4Si
H -4.026 -0.670 -0.986
O 1.967 -2.572 -3.327
H -2.600 2.967 0.659
H -2.598 -1.233 1.684
C -2.405 -0.163 1.772
C 2.086 -1.900 -2.207
O 4.186 1.006 3.317
H 1.037 -2.518 -3.621
C 3.336 0.159 1.608
C 0.469 -0.545 -0.704
N 5.175 0.329 2.642
H -1.525 -0.016 2.394
H -3.263 0.285 2.278
N -0.215 -1.540 -2.581
N 3.003 0.887 2.635
Si -2.203 0.617 0.096
H -1.652 2.844 -0.819
O 3.113 -1.784 -1.600
C -1.781 2.427 0.180
N -1.237 -0.959 -2.069
C 1.216 -0.003 0.468
N 0.859 -1.314 -1.778
C -0.880 -0.321 -0.898
H -0.874 2.602 0.754
N 2.547 -0.283 0.575
O 0.605 0.662 1.275
H -3.657 0.784 -1.905
H 2.998 -0.849 -0.142
N 4.673 -0.185 1.612
H -4.591 0.902 -0.411
C -3.762 0.384 -0.897

**N#CC/C=C\C=C\OC(F)(F)F, C7H6F3NO**

Rotational constants (GHz): 2.725, 0.273, 0.265

18
N#CC/C=C\C=C\OC(F)(F)F C7H6F3NO
C 0.903 0.904 -3.657
F 0.433 0.565 4.112
C 0.651 -0.870 -1.983
F -1.279 -0.717 3.982
H -0.715 -0.393 -3.560
C -0.053 0.124 -2.864
H 1.140 -1.697 -0.144
H 1.262 -1.600 -2.496
C 0.583 -0.915 -0.646
C -0.816 0.489 3.653
O -0.881 0.710 2.323
C -0.165 -0.015 0.212
C -0.161 -0.167 1.535
H 0.376 -0.946 2.057
H -0.735 0.802 -0.207
N 1.669 1.508 -4.277
H -0.665 0.816 -2.292
F -1.547 1.404 4.251